Calculated positions (Å) and forces (eV/Å, ±0.009), one bond to hydrogen stretched or pressed. Atoms in the order of the SMILES, hydrogens last

molecule                     bond    relaxed length (Å)  length (Å)  force on H, away from its neighbour (eV/Å)  energy above the relaxed shape (eV)
CC(C)[C@H]1CC[C@@H]1CC(=O)O  C5–H20  1.091               1.419       -4.367                                      0.972
O=C(NBr)NCCO                 C6–H12  1.089               1.002       3.694                                       0.147

**CC(C)[C@H]1CC[C@@H]1CC(=O)O**

atom x y z Fx Fy Fz
C1 -1.230 1.869 0.906 0.029 0.028 -0.055
C2 -0.004 1.125 1.418 -0.024 0.035 0.032
C3 0.999 2.090 2.038 0.017 -0.002 -0.028
C4 0.656 0.315 0.319 -0.063 -0.185 0.327
C5 1.771 -0.684 0.707 -0.656 -1.233 3.170
C6 1.215 -1.656 -0.355 -0.092 -0.079 0.283
C7 -0.110 -0.864 -0.328 -0.022 -0.014 -0.022
C8 -0.827 -0.631 -1.638 0.044 0.004 -0.006
C9 -1.398 -1.895 -2.216 0.004 0.035 -0.031
O10 -1.397 -2.977 -1.692 -0.004 -0.033 0.022
O11 -1.940 -1.683 -3.436 0.004 -0.004 0.004
H12 -1.690 2.458 1.699 -0.006 0.005 0.011
H13 -1.983 1.181 0.522 -0.009 -0.006 -0.001
H14 -0.953 2.553 0.100 -0.019 -0.012 0.020
H15 -0.327 0.418 2.192 0.028 -0.002 -0.034
H16 1.343 2.810 1.292 -0.006 -0.001 0.005
H17 1.873 1.562 2.421 -0.013 -0.007 -0.001
H18 0.553 2.649 2.860 -0.008 0.001 0.011
H19 1.018 0.990 -0.466 0.080 -0.003 0.009
H20 1.558 -1.177 2.020 0.677 1.543 -4.029
H21 2.805 -0.360 0.612 -0.012 -0.112 0.311
H22 1.171 -2.715 -0.118 -0.002 -0.002 -0.020
H23 1.722 -1.527 -1.312 0.067 0.038 -0.005
H24 -0.792 -1.308 0.400 0.011 0.001 0.010
H25 -0.151 -0.201 -2.381 -0.013 -0.006 0.008
H26 -1.649 0.079 -1.532 -0.011 0.010 0.004
H27 -2.285 -2.536 -3.729 0.000 0.004 0.005

**O=C(NBr)NCCO**

atom x y z Fx Fy Fz
O1 1.463 -0.832 0.585 -0.028 -0.006 -0.035
C2 0.781 -0.938 -0.425 0.034 -0.029 0.003
N3 0.925 -2.103 -1.194 0.006 -0.003 0.010
Br4 0.594 -2.035 -3.031 -0.001 0.003 0.005
N5 -0.162 -0.063 -0.808 0.044 -0.018 0.069
C6 -0.405 1.182 -0.089 2.177 -1.877 1.971
C7 -1.019 1.007 1.294 0.077 -0.051 0.031
O8 -0.071 0.754 2.302 -0.014 -0.010 0.021
H9 1.844 -2.495 -1.039 -0.004 0.006 0.001
H10 -0.670 -0.248 -1.653 -0.007 0.006 -0.016
H11 0.531 1.734 0.007 0.031 -0.036 0.046
H12 -1.026 1.717 -0.666 -2.301 1.974 -2.111
H13 -1.520 1.935 1.568 -0.010 0.019 0.001
H14 -1.778 0.217 1.247 0.005 0.007 0.002
H15 0.568 0.121 1.947 -0.010 0.014 0.000